Calculated conformers (isolated molecules, atoms numbered as in the SMILES, hydrogens last, ±0.4 kJ/mol):

O/N=C\[C@@H]1C[C@H]2CCS[C@@H]2N1

{"conformer": "1", "shape": "H12-O1-N2-C3 -178°; N2-C3-C4-C5 -74°", "energy_above_the_lowest_kj_per_mol": 0.00}
{"conformer": "2", "shape": "H12-O1-N2-C3 -178°; N2-C3-C4-C5 -68°", "energy_above_the_lowest_kj_per_mol": 4.53}
{"conformer": "3", "shape": "H12-O1-N2-C3 180°; N2-C3-C4-C5 60°; hydrogen bond N11-H···O1 2.29 Å", "energy_above_the_lowest_kj_per_mol": 7.47}
{"conformer": "4", "shape": "H12-O1-N2-C3 14°; N2-C3-C4-C5 89°; hydrogen bond O1-H···N11 1.80 Å", "energy_above_the_lowest_kj_per_mol": 11.68}
{"conformer": "5", "shape": "H12-O1-N2-C3 -16°; N2-C3-C4-C5 175°; hydrogen bond O1-H···N11 1.92 Å", "energy_above_the_lowest_kj_per_mol": 15.15}

CC[C@@]1(SCN2[C@@H](CN)SCCC[C@H]2[C@@H](C)O)COC[C@@H]1SC

{"conformer": "1", "shape": "C1-C2-C3-S4 170°; C2-C3-S4-C5 73°; C3-S4-C5-N6 -156°; S4-C5-N6-C7 99°; N6-C7-C8-N9 -60°; hydrogen bond O17-H···N6 2.24 Å", "energy_above_the_lowest_kj_per_mol": 0.00}
{"conformer": "2", "shape": "C1-C2-C3-S4 -61°; C2-C3-S4-C5 -40°; C3-S4-C5-N6 -167°; S4-C5-N6-C7 81°; N6-C7-C8-N9 66°; hydrogen bond O17-H···N9 1.87 Å", "energy_above_the_lowest_kj_per_mol": 0.85}
{"conformer": "3", "shape": "C1-C2-C3-S4 68°; C2-C3-S4-C5 -81°; C3-S4-C5-N6 -178°; S4-C5-N6-C7 100°; N6-C7-C8-N9 -178°", "energy_above_the_lowest_kj_per_mol": 8.15}
{"conformer": "4", "shape": "C1-C2-C3-S4 -176°; C2-C3-S4-C5 65°; C3-S4-C5-N6 155°; S4-C5-N6-C7 -91°; N6-C7-C8-N9 -56°", "energy_above_the_lowest_kj_per_mol": 9.56}
{"conformer": "5", "shape": "C1-C2-C3-S4 -171°; C2-C3-S4-C5 66°; C3-S4-C5-N6 -96°; S4-C5-N6-C7 152°; N6-C7-C8-N9 71°", "energy_above_the_lowest_kj_per_mol": 13.28}